Calculated positions (Å), relaxed molecules. Atoms in the order of the SMILES, hydrogens last

| atom | x (Å) | y (Å) | z (Å) |
| --- | --- | --- | --- |
| N1 | 2.548 | -0.611 | 0.002 |
| C2 | 1.571 | -1.524 | 0.164 |
| O3 | 1.725 | -2.730 | 0.172 |
| C4 | 0.196 | -0.949 | 0.353 |
| N5 | 0.009 | 0.307 | 0.360 |
| C6 | -1.293 | 0.792 | 0.603 |
| O7 | -1.852 | 0.662 | 1.662 |
| C8 | -1.884 | 1.576 | -0.540 |
| Br9 | -2.208 | 0.382 | -2.035 |
| H10 | 2.325 | 0.367 | 0.021 |
| H11 | 3.494 | -0.923 | -0.109 |
| H12 | -0.597 | -1.684 | 0.483 |
| H13 | -1.197 | 2.338 | -0.894 |
| H14 | -2.837 | 1.994 | -0.243 |

SMILES: NC(=O)/C=N/C(=O)CBr


| atom | x (Å) | y (Å) | z (Å) |
| --- | --- | --- | --- |
| C1 | 1.067 | 0.609 | -2.567 |
| C2 | 0.154 | -0.561 | -2.326 |
| O3 | -0.785 | -0.820 | -3.041 |
| C4 | 0.453 | -1.416 | -1.099 |
| C5 | -0.039 | -0.711 | 0.130 |
| C6 | -1.333 | -0.342 | 0.411 |
| C7 | -1.454 | 0.341 | 1.643 |
| C8 | -0.238 | 0.466 | 2.252 |
| N9 | 0.019 | 1.100 | 3.513 |
| O10 | -0.932 | 1.585 | 4.107 |
| O11 | 1.182 | 1.109 | 3.902 |
| S12 | 1.050 | -0.226 | 1.364 |
| H13 | 0.668 | 1.236 | -3.358 |
| H14 | 2.052 | 0.241 | -2.856 |
| H15 | 1.194 | 1.188 | -1.652 |
| H16 | 1.525 | -1.599 | -1.023 |
| H17 | -0.060 | -2.368 | -1.219 |
| H18 | -2.157 | -0.552 | -0.254 |
| H19 | -2.366 | 0.723 | 2.072 |

SMILES: CC(=O)Cc1ccc([N+](=O)[O-])s1


| atom | x (Å) | y (Å) | z (Å) |
| --- | --- | --- | --- |
| C1 | 0.144 | -1.079 | -0.932 |
| N2 | 0.527 | -0.472 | 0.325 |
| C3 | -0.346 | 0.263 | 1.086 |
| C4 | -1.646 | 0.570 | 0.907 |
| C5 | -2.519 | 0.290 | -0.257 |
| F6 | -3.120 | -0.942 | -0.159 |
| F7 | -3.533 | 1.197 | -0.278 |
| C8 | 1.943 | -0.262 | 0.512 |
| C9 | 2.481 | 0.843 | -0.377 |
| O10 | 3.539 | 0.789 | -0.950 |
| H11 | 0.126 | -0.368 | -1.764 |
| H12 | 0.864 | -1.859 | -1.171 |
| H13 | -0.836 | -1.539 | -0.833 |
| H14 | 0.106 | 0.604 | 2.009 |
| H15 | -2.141 | 1.073 | 1.725 |
| H16 | -2.031 | 0.327 | -1.226 |
| H17 | 2.128 | 0.024 | 1.550 |
| H18 | 2.497 | -1.178 | 0.306 |
| H19 | 1.817 | 1.722 | -0.476 |

SMILES: CN(/C=C\C(F)F)CC=O